Electron affinities of radicals, computed (gas phase, 298.15 K, from a machine-learned potential, ±0.5 kcal/mol)

radical	anion	electron affinity (kcal/mol)
[CH2]C(=O)n1nnnc1C(N)=O	[CH2-]C(=O)n1nnnc1C(N)=O	78.5
CC(=O)n1nnnc1C([NH])=O	CC(=O)n1nnnc1C([NH-])=O	90.5